Conformers of CCc1nc(C(=O)OC)cc(C(F)(F)F)n1, calculated (isolated molecules, atoms numbered as in the SMILES, hydrogens last, machine-learned potential, ±0.4 kJ/mol)

{"conformer": "1", "shape": "C1-C2-C3-N4 89°; N4-C5-C6-O7 178°; C5-C6-O8-C9 -180°; C10-C11-C12-F13 -121°", "delta_e_kj_per_mol": 0.00}
{"conformer": "2", "shape": "C1-C2-C3-N4 -80°; N4-C5-C6-O7 178°; C5-C6-O8-C9 180°; C10-C11-C12-F13 119°", "delta_e_kj_per_mol": 0.01}
{"conformer": "3", "shape": "C1-C2-C3-N4 70°; N4-C5-C6-O7 174°; C5-C6-O8-C9 -180°; C10-C11-C12-F13 -4°", "delta_e_kj_per_mol": 0.31}
{"conformer": "4", "shape": "C1-C2-C3-N4 86°; N4-C5-C6-O7 -2°; C5-C6-O8-C9 -180°; C10-C11-C12-F13 120°", "delta_e_kj_per_mol": 4.36}
{"conformer": "5", "shape": "C1-C2-C3-N4 -78°; N4-C5-C6-O7 2°; C5-C6-O8-C9 -180°; C10-C11-C12-F13 -120°", "delta_e_kj_per_mol": 4.37}